## Geometry of CN([C@H]1CCCc2cncnc21)[C@H]1NCC[C@@H]2CCCN[C@@H]21, C17H27N5, calculated (isolated molecules, Å, at the energy minimum)

49
CN([C@H]1CCCc2cncnc21)[C@H]1NCC[C@@H]2CCCN[C@@H]21
C -0.49 2.45 0.86
N -0.09 1.54 -0.21
C -1.04 1.59 -1.35
C -0.29 1.68 -2.68
C -1.20 1.42 -3.87
C -1.73 -0.01 -3.79
C -2.44 -0.23 -2.48
C -3.47 -1.14 -2.34
N -4.12 -1.34 -1.19
C -3.73 -0.58 -0.17
N -2.77 0.34 -0.19
C -2.10 0.51 -1.34
C 0.20 0.20 0.29
N 0.53 -0.66 -0.83
C 0.68 -2.05 -0.39
C 1.48 -2.21 0.92
C 2.28 -0.94 1.18
C 3.26 -1.03 2.35
C 2.56 -1.03 3.71
C 1.64 0.18 3.79
N 0.68 0.10 2.70
C 1.30 0.23 1.38
H 0.32 2.57 1.57
H -0.69 3.43 0.43
H -1.39 2.11 1.39
H -1.60 2.52 -1.23
H 0.52 0.95 -2.69
H 0.17 2.67 -2.74
H -2.05 2.12 -3.87
H -0.66 1.57 -4.80
H -2.41 -0.23 -4.61
H -0.89 -0.70 -3.86
H -3.79 -1.73 -3.18
H -4.25 -0.72 0.77
H -0.69 -0.25 0.77
H 1.40 -0.33 -1.23
H 1.18 -2.58 -1.21
H -0.32 -2.48 -0.29
H 0.80 -2.37 1.76
H 2.14 -3.07 0.86
H 2.87 -0.72 0.29
H 3.87 -1.93 2.24
H 3.93 -0.17 2.31
H 1.97 -1.93 3.84
H 3.30 -0.99 4.51
H 1.09 0.18 4.73
H 2.24 1.10 3.75
H -0.05 0.79 2.81
H 1.87 1.17 1.29

Rotational constants (GHz): 0.542, 0.187, 0.182